Conformers of CN([C@H]1CC[C@H]([P@](C)CC(F)(F)F)[C@@H](B(O)O)C1)[C@H]1C[C@@H](O)O1, calculated (gas phase, atoms numbered as in the SMILES, hydrogens last, ±0.1 kcal/mol):

conformer,shape,energy above the lowest (kcal/mol)
1,C1-N2-C3-C4 -74°; C5-C6-P7-C8 57°; C6-P7-C9-C10 -165°; P7-C9-C10-F11 63°; C6-C14-B15-O16 -31°; N2 on C3 equatorial; P7 on C6 equatorial; B15 on C14 equatorial,0.00
2,C1-N2-C3-C4 155°; C5-C6-P7-C8 167°; C6-P7-C9-C10 55°; P7-C9-C10-F11 -59°; C6-C14-B15-O16 -135°; N2 on C3 equatorial; P7 on C6 equatorial; B15 on C14 equatorial,3.52
3,C1-N2-C3-C4 -62°; C5-C6-P7-C8 53°; C6-P7-C9-C10 -169°; P7-C9-C10-F11 -178°; C6-C14-B15-O16 -128°; N2 on C3 equatorial; P7 on C6 equatorial; B15 on C14 equatorial,4.29
4,C1-N2-C3-C4 81°; C5-C6-P7-C8 72°; C6-P7-C9-C10 -85°; P7-C9-C10-F11 64°; C6-C14-B15-O16 -140°; N2 on C3 equatorial; P7 on C6 equatorial; B15 on C14 equatorial,5.42